**Calculated tautomeric equilibria (gas phase, 298.15 K, machine-learned potential, ±1.7 kJ/mol)**

tautomer A: tautomer B, ΔH (A to B) (kJ/mol), ΔG (A to B) (kJ/mol)
C#Cc1cc(C=O)[nH]n1: C#CC1=CC(=CO)N=N1, 96.2, 96.9
C#Cc1cc(C=O)[nH]n1: C#Cc1cc(C=O)n[nH]1, -1.7, -2.0
C#Cc1cc(C=O)[nH]n1: C#CC1=CC(C=O)N=N1, 135.0, 132.1
CC#CC(CBr)C(=O)O: CC#CC(CBr)=C(O)O, 60.3, 60.3
CN(CCCl)C(=O)C[Si](C)(C)C: CN(CCCl)C(O)=C[Si](C)(C)C, 96.1, 97.7